Geometry and vibrations, calculated (isolated molecules, Å, at the energy minimum):

O=C1CC[C@@H](C(F)(F)F)C[C@H]1C1CC1, C10H13F3O

Harmonic vibrations (cm^-1): 50, 58, 71, 102, 125, 168, 181, 231, 259, 293, 320, 374, 417, 438, 450, 487, 560, 576, 590, 670, 730, 754, 789, 828, 837, 850, 907, 919, 941, 954, 1000, 1010, 1052, 1072, 1077, 1089, 1113, 1131, 1139, 1142, 1179, 1200, 1201, 1225, 1230, 1253, 1273, 1288, 1308, 1323, 1348, 1360, 1366, 1386, 1429, 1446, 1475, 1480, 1500, 1515, 1522, 1777, 2994, 3034, 3038, 3046, 3055, 3105, 3111, 3126, 3140, 3148, 3175, 3229, 3243
Zero-point energy: 576 kJ/mol
Entropy at 298.15 K (vibrations below 60 cm^-1 counted as 60): 474.9 J/(mol K)
Rotational constants (GHz): 1.162, 0.414, 0.336

27
C10H13F3O
H -0.887 1.159 -2.211
C -1.173 1.526 -1.221
H -2.312 -3.503 0.644
F 2.079 2.516 1.457
H -0.015 -3.609 1.687
C -1.500 -3.006 0.139
H -1.352 -1.493 1.728
C 1.165 1.277 -0.340
H -0.289 2.692 0.362
H -1.560 -3.019 -0.939
H -2.029 2.187 -1.333
H 1.517 0.882 -1.298
C -1.581 0.341 -0.377
C 2.356 1.984 0.259
C -0.130 -3.065 0.762
C 0.716 0.119 0.547
O -2.703 0.210 0.059
H 0.720 -3.118 0.097
C -0.917 -1.786 0.782
H -0.125 -1.038 -1.045
H 1.537 -0.576 0.718
C -0.461 -0.644 -0.077
C 0.017 2.252 -0.590
H 0.341 3.067 -1.235
H 0.411 0.508 1.522
F 2.783 2.984 -0.525
F 3.391 1.152 0.428

O=C1CC[C@@H](C(F)(F)F)C[C@@H]1Cc1ccccc1, C14H15F3O

Harmonic vibrations (cm^-1): 26, 41, 48, 60, 92, 116, 172, 199, 213, 252, 266, 314, 339, 356, 375, 414, 451, 462, 497, 529, 547, 559, 596, 629, 639, 651, 714, 723, 753, 770, 801, 826, 851, 867, 898, 915, 941, 951, 994, 995, 1010, 1018, 1039, 1053, 1069, 1086, 1102, 1116, 1151, 1165, 1172, 1176, 1202, 1204, 1231, 1233, 1245, 1259, 1288, 1325, 1333, 1343, 1358, 1362, 1370, 1376, 1390, 1407, 1442, 1479, 1483, 1488, 1495, 1508, 1533, 1630, 1653, 1766, 3027, 3047, 3048, 3050, 3057, 3066, 3096, 3105, 3105, 3123, 3164, 3182, 3191, 3204, 3212
Zero-point energy: 700 kJ/mol
Entropy at 298.15 K (vibrations below 60 cm^-1 counted as 60): 524.4 J/(mol K)
Rotational constants (GHz): 0.802, 0.242, 0.216

33
C14H15F3O
C -0.631 -1.847 -0.774
C 0.057 -1.913 -1.988
C -1.660 -0.776 -0.510
H 2.053 -4.592 -1.385
H 2.018 1.881 -0.009
C 0.622 -3.778 -0.006
H 0.671 3.092 -1.656
C 0.593 1.711 1.553
C 1.019 -2.895 -2.204
F -0.749 1.889 3.481
H -0.876 -2.767 1.148
C 1.307 -3.828 -1.214
H 1.587 3.429 0.687
H 0.726 -0.253 0.756
O -0.659 1.105 -2.347
F -1.403 3.018 1.770
H -0.164 -1.189 -2.758
F 0.336 3.646 2.870
H -0.550 -0.088 1.938
C -1.087 0.571 -0.044
H 1.409 1.452 2.231
C -0.339 -2.795 0.207
C -0.312 2.567 2.412
C -0.518 1.405 -1.181
H -2.339 -1.132 0.266
C 0.181 2.683 -0.775
H 0.831 -4.503 0.768
H 1.539 -2.933 -3.151
H -0.594 3.387 -0.466
H -2.250 -0.600 -1.408
C 1.180 2.472 0.364
C -0.071 0.412 1.095
H -1.924 1.170 0.331

O=C1CC[C@@H](C(F)(F)F)C[C@H]1Cc1ccccc1, C14H15F3O

Harmonic vibrations (cm^-1): 24, 38, 45, 65, 70, 119, 135, 173, 209, 233, 262, 295, 325, 352, 393, 411, 421, 448, 479, 515, 547, 574, 583, 606, 629, 669, 712, 727, 749, 783, 815, 853, 860, 877, 891, 923, 936, 943, 987, 1005, 1009, 1019, 1045, 1050, 1086, 1089, 1111, 1126, 1136, 1146, 1173, 1182, 1199, 1206, 1230, 1236, 1254, 1280, 1301, 1309, 1325, 1332, 1341, 1358, 1363, 1365, 1384, 1403, 1430, 1479, 1486, 1490, 1500, 1516, 1533, 1632, 1654, 1774, 2995, 3031, 3033, 3042, 3053, 3055, 3103, 3105, 3110, 3125, 3164, 3170, 3187, 3196, 3209
Zero-point energy: 699 kJ/mol
Entropy at 298.15 K (vibrations below 60 cm^-1 counted as 60): 532.3 J/(mol K)
Rotational constants (GHz): 0.563, 0.265, 0.201

33
C14H15F3O
C -0.604 1.352 -2.004
C -1.137 -0.632 4.195
C 0.016 0.090 3.913
H 1.840 0.500 -3.037
H -2.913 0.102 1.404
F 3.397 -0.961 -1.521
H 0.809 -0.685 0.375
H -3.094 -1.179 3.501
H -0.010 2.296 0.555
H 0.838 0.095 4.615
H 1.016 1.372 2.512
H -1.336 -0.142 -0.708
C -0.309 0.498 -3.216
C 1.028 -0.230 -3.055
C 0.116 0.809 2.726
F 2.554 -2.608 -2.626
H -1.110 -0.241 -3.313
H 1.198 -0.887 -3.905
O -0.848 2.535 -2.090
C -0.547 0.621 -0.674
H -0.317 1.131 -4.099
H 0.262 -1.790 -1.786
C 2.339 -1.781 -1.594
F 2.344 -2.530 -0.485
H -1.729 2.116 0.298
C 1.042 -1.023 -1.751
H 1.599 0.628 -0.489
C -0.814 1.560 0.501
C 0.795 -0.111 -0.552
C -2.086 0.094 2.103
H -1.218 -1.191 5.117
C -2.191 -0.627 3.286
C -0.930 0.820 1.805

O=C1CC[C@@H](C(F)(F)F)C[C@@H]1Cl, C7H8ClF3O

Harmonic vibrations (cm^-1): 57, 65, 102, 153, 161, 210, 243, 308, 333, 386, 422, 462, 496, 538, 564, 579, 670, 718, 745, 776, 829, 912, 918, 974, 988, 1042, 1086, 1133, 1149, 1156, 1192, 1227, 1254, 1276, 1284, 1298, 1315, 1342, 1366, 1374, 1392, 1434, 1478, 1488, 1513, 1784, 3042, 3048, 3057, 3071, 3114, 3116, 3134, 3139
Zero-point energy: 388 kJ/mol
Entropy at 298.15 K (vibrations below 60 cm^-1 counted as 60): 436.1 J/(mol K)
Rotational constants (GHz): 1.356, 0.519, 0.450

20
C7H8ClF3O
H -1.298 1.672 -0.959
F 1.754 -2.161 -0.643
C -0.159 -0.797 -0.358
O 0.437 2.877 1.239
C -0.500 0.724 1.619
C 0.426 -2.111 -0.814
H -1.234 -0.879 -0.532
C 0.095 -0.589 1.133
H 0.218 2.537 -1.252
C -0.229 1.690 -0.738
F 0.189 -2.330 -2.113
H -0.309 -1.411 1.720
H 1.173 -0.546 1.311
H 1.486 0.412 -1.029
H -0.230 0.936 2.648
C -0.059 1.892 0.746
H 0.225 0.205 -2.235
Cl -2.294 0.658 1.570
C 0.405 0.365 -1.174
F -0.096 -3.143 -0.140